**Reaction enthalpies from bond strengths, computed (gas phase, 298.15 K, bond dissociation enthalpies in kcal/mol, ±0.5 kcal/mol)**

C[Si](C)(C)C(=N)CS + hydrogen peroxide (OO) → C[Si](C)(C)C(CS)=NO + water (O): ΔH -42.9 kcal/mol
  broken: N-H in C[Si](C)(C)C(=N)CS 84.1, O-O in hydrogen peroxide (OO) 50.1
  formed: N-O in C[Si](C)(C)C(CS)=NO 58.5, H-O in water (O) 118.6